Reaction energies (computed, gas phase, 298.15 K, from a machine-learned potential, ±4 kJ/mol)

reaction: type, heat of reaction (kJ/mol)
C[Si](C)(C)CN(C=O)CF + ClCl = C[Si](C)(C)C(Cl)N(C=O)CF + Cl: chlorination of a saturated carbon, -126
C[Si](C)(C)CN(C=O)CF + ClCl = C[Si](C)(C)CN(C=O)C(F)Cl + Cl: chlorination of a saturated carbon, -119
C[Si](C)(C)CN(C=O)CF + OO = C[Si](C)(C)CN(CF)C(=O)O + O: oxidation of the C(=O)-H group with hydrogen peroxide, -342
C[Si](C)(C)CN(C=O)CF + O = C[Si](C)(C)CNCF + O=CO: hydrolysis of the C(=O)-N bond, 26
C[Si](C)(C)CN(C=O)COc1ccccc1 + OO = C[Si](C)(C)CN(COc1ccccc1)C(=O)O + O: oxidation of the C(=O)-H group with hydrogen peroxide, -342
C[Si](C)(C)CN(C=O)COc1ccccc1 + O[N+](=O)[O-] = C[Si](C)(C)CN(C=O)COc1cccc([N+](=O)[O-])c1 + O: nitration of the aromatic ring with nitric acid, -124
C[Si](C)(C)CN(C=O)COc1ccccc1 + ClCl = C[Si](C)(C)C(Cl)N(C=O)COc1ccccc1 + Cl: chlorination of a saturated carbon, -128
C[Si](C)(C)CN(C=O)COc1ccccc1 + ClCl = C[Si](C)(C)CN(C=O)COc1ccc(Cl)cc1 + Cl: chlorination of the aromatic ring, -120
C[Si](C)(C)CN(C=O)COc1ccccc1 + O = C[Si](C)(C)CNCOc1ccccc1 + O=CO: hydrolysis of the C(=O)-N bond, 32
C[Si](C)(C)CN(C=O)COc1ccccc1 + O[N+](=O)[O-] = C[Si](C)(C)CN(C=O)COc1ccc([N+](=O)[O-])cc1 + O: nitration of the aromatic ring with nitric acid, -129
C[Si](C)(C)CN(C=O)COc1ccccc1 + ClCl = C[Si](C)(C)CN(C=O)C(Cl)Oc1ccccc1 + Cl: chlorination of a saturated carbon, -126
C[Si](C)(C)CN(C=O)COc1ccccc1 + ClCl = C[Si](C)(C)CN(C=O)COc1cccc(Cl)c1 + Cl: chlorination of the aromatic ring, -122
C[Si](C)(C)CN(C=O)Cc1ccco1 + ClCl = C[Si](C)(C)CN(C=O)Cc1occc1Cl + Cl: chlorination of the aromatic ring, -113
C[Si](C)(C)CN(C=O)Cc1ccco1 + O[N+](=O)[O-] = C[Si](C)(C)CN(C=O)Cc1cc([N+](=O)[O-])co1 + O: nitration of the aromatic ring with nitric acid, -106
C[Si](C)(C)CN(C=O)Cc1ccco1 + C = CN(C=O)C[Si](C)(C)C + Cc1ccco1: exchange of groups with methane, 15
C[Si](C)(C)CN(C=O)Cc1ccco1 + OO = C[Si](C)(C)CN(Cc1ccco1)C(=O)O + O: oxidation of the C(=O)-H group with hydrogen peroxide, -341
C[Si](C)(C)CN(C=O)Cc1ccco1 + ClCl = C[Si](C)(CCl)CN(C=O)Cc1ccco1 + Cl: chlorination of a saturated carbon, -114
C[Si](C)(C)CN(C=O)Cc1ccco1 + O[N+](=O)[O-] = C[Si](C)(C)CN(C=O)Cc1occc1[N+](=O)[O-] + O: nitration of the aromatic ring with nitric acid, -114
C[Si](C)(C)CN(C=O)Cc1ccco1 + ClCl = C[Si](C)(C)CN(C=O)Cc1cc(Cl)co1 + Cl: chlorination of the aromatic ring, -104
C[Si](C)(C)CN(C=O)Cc1ccco1 + ClCl = C[Si](C)(C)CN(C=O)C(Cl)c1ccco1 + Cl: chlorination of a saturated carbon, -122
Cc1ccc(CN(C=O)CC(N)=O)cc1 + C = CCN(C=O)Cc1ccc(C)cc1 + NC=O: exchange of groups with methane, 42
Cc1ccc(CN(C=O)CC(N)=O)cc1 + O = Cc1ccc(CN(C=O)CC(=O)O)cc1 + N: hydrolysis of the C(=O)-N bond, 17
Cc1ccc(CN(C=O)CC(N)=O)cc1 + ClCl = Cc1ccc(CN(C=O)CC(N)=O)cc1Cl + Cl: chlorination of the aromatic ring, -126
Cc1ccc(CN(C=O)CC(N)=O)cc1 + ClCl = NC(=O)CN(C=O)Cc1ccc(CCl)cc1 + Cl: chlorination of a saturated carbon, -113
Cc1ccc(CN(C=O)CC(N)=O)cc1 + O[N+](=O)[O-] = Cc1ccc(CN(C=O)CC(N)=O)c([N+](=O)[O-])c1 + O: nitration of the aromatic ring with nitric acid, -123
Cc1ccc(CN(C=O)CC(N)=O)cc1 + O = Cc1ccc(CNCC(N)=O)cc1 + O=CO: hydrolysis of the C(=O)-N bond, 38
Cc1ccc(CN(C=O)CC(N)=O)cc1 + ClCl = Cc1ccc(CN(C=O)CC(N)=O)c(Cl)c1 + Cl: chlorination of the aromatic ring, -127
Cc1ccc(CN(C=O)CC(N)=O)cc1 + ClCl = Cc1ccc(C(Cl)N(C=O)CC(N)=O)cc1 + Cl: chlorination of a saturated carbon, -119
Cc1ccc(CN(C=O)CP(C)C)cc1 + ClCl = Cc1ccc(CN(C=O)CP(C)C)c(Cl)c1 + Cl: chlorination of the aromatic ring, -123
Cc1ccc(CN(C=O)CP(C)C)cc1 + O[N+](=O)[O-] = Cc1ccc(CN(C=O)CP(C)C)cc1[N+](=O)[O-] + O: nitration of the aromatic ring with nitric acid, -117
Cc1ccc(CN(C=O)CP(C)C)cc1 + ClCl = CP(C)CN(C=O)Cc1ccc(CCl)cc1 + Cl: chlorination of a saturated carbon, -113
Cc1ccc(CN(C=O)CP(C)C)cc1 + OO = Cc1ccc(CN(CP(C)C)C(=O)O)cc1 + O: oxidation of the C(=O)-H group with hydrogen peroxide, -342
Cc1ccc(CN(C=O)CP(C)C)cc1 + ClCl = Cc1ccc(CN(C=O)CP(C)C)cc1Cl + Cl: chlorination of the aromatic ring, -125
Cc1ccc(CN(C=O)CP(C)C)cc1 + ClCl = Cc1ccc(C(Cl)N(C=O)CP(C)C)cc1 + Cl: chlorination of a saturated carbon, -120
Cc1ccc(CN(C=O)CP(C)C)cc1 + O = Cc1ccc(CNCP(C)C)cc1 + O=CO: hydrolysis of the C(=O)-N bond, 41
Cc1ccc(CN(C=O)CP(C)C)cc1 + C = CN(C=O)CP(C)C + Cc1ccc(C)cc1: exchange of groups with methane, 20
Cc1ccc(CN(C=O)CS)cc1 + O[N+](=O)[O-] = Cc1ccc(CN(C=O)CS)cc1[N+](=O)[O-] + O: nitration of the aromatic ring with nitric acid, -117
Cc1ccc(CN(C=O)CS)cc1 + O[N+](=O)[O-] = Cc1ccc(CN(C=O)CS)c([N+](=O)[O-])c1 + O: nitration of the aromatic ring with nitric acid, -118
Cc1ccc(CN(C=O)CS)cc1 + ClCl = Cc1ccc(CN(C=O)CS)c(Cl)c1 + Cl: chlorination of the aromatic ring, -122
Cc1ccc(CN(C=O)CS)cc1 + O = Cc1ccc(CNCS)cc1 + O=CO: hydrolysis of the C(=O)-N bond, 35
Cc1ccc(CN(C=O)CS)cc1 + OO = Cc1ccc(CN(CS)C(=O)O)cc1 + O: oxidation of the C(=O)-H group with hydrogen peroxide, -344
Cc1ccc(CN(C=O)CS)cc1 + ClCl = Cc1ccc(CN(C=O)C(S)Cl)cc1 + Cl: chlorination of a saturated carbon, -107
Cc1ccc(CN(C=O)CS)cc1 + ClCl = Cc1ccc(CN(C=O)CS)cc1Cl + Cl: chlorination of the aromatic ring, -123
Cc1ccc(CN(C=O)CS)cc1 + C = CN(C=O)CS + Cc1ccc(C)cc1: exchange of groups with methane, 20
N#Cc1ccc(CN(C=O)CB(O)O)cc1 + ClCl = N#Cc1ccc(CN(C=O)CB(O)O)c(Cl)c1 + Cl: chlorination of the aromatic ring, -118
N#Cc1ccc(CN(C=O)CB(O)O)cc1 + O[N+](=O)[O-] = N#Cc1ccc(CN(C=O)CB(O)O)cc1[N+](=O)[O-] + O: nitration of the aromatic ring with nitric acid, -96
N#Cc1ccc(CN(C=O)CB(O)O)cc1 + O = N#Cc1ccc(CNCB(O)O)cc1 + O=CO: hydrolysis of the C(=O)-N bond, 44
N#Cc1ccc(CN(C=O)CB(O)O)cc1 + C = C#N + Cc1ccc(CN(C=O)CB(O)O)cc1: exchange of groups with methane, 34
N#Cc1ccc(CN(C=O)CB(O)O)cc1 + O = NC(=O)c1ccc(CN(C=O)CB(O)O)cc1: addition of water to the C≡N bond, -75
N#Cc1ccc(CN(C=O)CB(O)O)cc1 + ClCl = N#Cc1ccc(CN(C=O)C(Cl)B(O)O)cc1 + Cl: chlorination of a saturated carbon, -116
N#Cc1ccc(CN(C=O)CB(O)O)cc1 + ClCl = N#Cc1ccc(C(Cl)N(C=O)CB(O)O)cc1 + Cl: chlorination of a saturated carbon, -119
N#Cc1ccc(CN(C=O)CB(O)O)cc1 + OO = N#Cc1ccc(CN(CB(O)O)C(=O)O)cc1 + O: oxidation of the C(=O)-H group with hydrogen peroxide, -334
N#Cc1ccc(CN(C=O)CBr)cc1 + N = N#Cc1ccc(CN(C=O)CN)cc1 + Br: exchange of bromine for amino, 11
N#Cc1ccc(CN(C=O)CBr)cc1 + OO = N#Cc1ccc(CN(CBr)C(=O)O)cc1 + O: oxidation of the C(=O)-H group with hydrogen peroxide, -344
N#Cc1ccc(CN(C=O)CBr)cc1 + ClCl = N#Cc1ccc(CN(C=O)C(Cl)Br)cc1 + Cl: chlorination of a saturated carbon, -99
N#Cc1ccc(CN(C=O)CBr)cc1 + ClCl = N#Cc1ccc(C(Cl)N(C=O)CBr)cc1 + Cl: chlorination of a saturated carbon, -111
N#Cc1ccc(CN(C=O)CBr)cc1 + O[N+](=O)[O-] = N#Cc1ccc(CN(C=O)CBr)c([N+](=O)[O-])c1 + O: nitration of the aromatic ring with nitric acid, -106
N#Cc1ccc(CN(C=O)CBr)cc1 + O[N+](=O)[O-] = N#Cc1ccc(CN(C=O)CBr)cc1[N+](=O)[O-] + O: nitration of the aromatic ring with nitric acid, -96
N#Cc1ccc(CN(C=O)CBr)cc1 + O = N#Cc1ccc(CNCBr)cc1 + O=CO: hydrolysis of the C(=O)-N bond, 16
N#Cc1ccc(CN(C=O)CBr)cc1 + Cl = N#Cc1ccc(CN(C=O)CCl)cc1 + Br: exchange of bromine for chlorine, 10